## Molecules in contact, calculated (gas phase, best geometry found, against the relaxed molecules far apart, ±0.4 kJ/mol)

pair: binding energy (kJ/mol) | closest contact
CPC with toluene, Cc1ccccc1: 17 | H···H 2.42 Å
C#CCN with toluene, Cc1ccccc1: 18 | H···H 2.61 Å
COCCC=N with c1cnc[nH]1: 40 | N···H 2.00 Å